# Computed conformers (isolated molecules, atoms numbered as in the SMILES, hydrogens last, machine-learned potential, ±0.1 kcal/mol)

## Cc1ccc2nc(C[C@@H](O)C(C)(C)C)ccc2c1

{"conformer": "1", "shape": "N6-C7-C8-C9 -34°; C7-C8-C9-O10 68°; C8-C9-O10-H27 -53°; C8-C9-C11-C12 -178°; hydrogen bond O10-H···N6 1.94 Å", "relative_energy_kcal_per_mol": 0.00}
{"conformer": "2", "shape": "N6-C7-C8-C9 56°; C7-C8-C9-O10 -63°; C8-C9-O10-H27 35°; C8-C9-C11-C12 170°; hydrogen bond O10-H···N6 1.96 Å", "relative_energy_kcal_per_mol": 1.08}
{"conformer": "3", "shape": "N6-C7-C8-C9 75°; C7-C8-C9-O10 61°; C8-C9-O10-H27 -63°; C8-C9-C11-C12 -63°", "relative_energy_kcal_per_mol": 2.63}
{"conformer": "4", "shape": "N6-C7-C8-C9 -112°; C7-C8-C9-O10 -68°; C8-C9-O10-H27 -174°; C8-C9-C11-C12 -72°", "relative_energy_kcal_per_mol": 4.57}

## Cc1ccc2nc(CO[C@@H]3SC[C@@]3(F)C(F)(F)F)[nH]c2c1C(N)=O

{"conformer": "1", "shape": "N6-C7-C8-O9 132°; C7-C8-O9-C10 -65°; C8-O9-C10-S11 -75°; C12-C13-C15-F16 -66°; C20-C21-C22-N23 166°; hydrogen bond N19-H···O24 2.08 Å", "relative_energy_kcal_per_mol": 0.00}
{"conformer": "2", "shape": "N6-C7-C8-O9 136°; C7-C8-O9-C10 -67°; C8-O9-C10-S11 -76°; C12-C13-C15-F16 -67°; C20-C21-C22-N23 163°; hydrogen bond N19-H···O24 2.09 Å", "relative_energy_kcal_per_mol": 0.02}
{"conformer": "3", "shape": "N6-C7-C8-O9 153°; C7-C8-O9-C10 172°; C8-O9-C10-S11 -74°; C12-C13-C15-F16 55°; C20-C21-C22-N23 165°; hydrogen bond N19-H···O24 2.10 Å", "relative_energy_kcal_per_mol": 0.64}
{"conformer": "4", "shape": "N6-C7-C8-O9 126°; C7-C8-O9-C10 -64°; C8-O9-C10-S11 -137°; C12-C13-C15-F16 57°; C20-C21-C22-N23 165°; hydrogen bond N19-H···O24 2.09 Å", "relative_energy_kcal_per_mol": 0.73}
{"conformer": "5", "shape": "N6-C7-C8-O9 -138°; C7-C8-O9-C10 70°; C8-O9-C10-S11 -170°; C12-C13-C15-F16 175°; C20-C21-C22-N23 163°; hydrogen bond N19-H···O24 2.10 Å", "relative_energy_kcal_per_mol": 0.83}